Relaxed molecules: calculated positions (Å); atoms in the order of the SMILES, hydrogens last

**N#CCCC(=N)OC[N+](=O)[O-]**

{"atoms": ["N", "C", "C", "C", "C", "N", "O", "C", "N", "O", "O", "H", "H", "H", "H", "H", "H", "H"],
 "positions": [[0.671, 4.09, -1.64], [0.36, 3.018, -1.34], [0.01, 1.657, -0.941], [1.17, 0.998, -0.182], [0.794, -0.391, 0.232], [1.215, -1.503, -0.186], [-0.185, -0.339, 1.189], [-0.782, -1.545, 1.498], [-1.782, -1.937, 0.429], [-2.34, -3.0, 0.626], [-1.962, -1.185, -0.508], [-0.881, 1.685, -0.316], [-0.239, 1.08, -1.832], [1.403, 1.585, 0.706], [2.058, 0.958, -0.809], [1.936, -1.377, -0.887], [-0.085, -2.374, 1.553], [-1.358, -1.42, 2.407]]}

Angles: N1–C2–C3 178°, C2–C3–C4 111°, C3–C4–C5 110°, C4–C5–N6 130°, C4–C5–O7 110°, N6–C5–O7 120°, C5–O7–C8 116°, O7–C8–N9 111°, C8–N9–O10 114°, C8–N9–O11 119°, O10–N9–O11 127°

**N[C@@H]1CC[C@H]1C1CCC1**

{"atoms": ["N", "C", "C", "C", "C", "C", "C", "C", "C", "H", "H", "H", "H", "H", "H", "H", "H", "H", "H", "H", "H", "H", "H", "H"],
 "positions": [[-1.356, -1.794, 1.618], [-0.75, -1.602, 0.321], [0.238, -2.676, -0.159], [1.016, -1.563, -0.895], [0.348, -0.536, 0.05], [-0.056, 0.81, -0.476], [-0.77, 1.807, 0.47], [-0.011, 2.948, -0.241], [1.017, 1.898, -0.715], [-0.642, -1.841, 2.334], [-1.963, -1.02, 1.855], [-1.548, -1.479, -0.415], [-0.154, -3.514, -0.731], [0.812, -3.059, 0.686], [0.66, -1.436, -1.917], [2.101, -1.62, -0.899], [0.955, -0.421, 0.956], [-0.653, 0.684, -1.385], [-0.412, 1.679, 1.493], [-1.858, 1.829, 0.473], [-0.587, 3.338, -1.078], [0.345, 3.779, 0.363], [1.437, 1.998, -1.714], [1.83, 1.792, 0.005]]}

Angles: N1–C2–C3 117°, N1–C2–C5 123°, C3–C2–C5 88°, C2–C3–C4 88°, C3–C4–C5 88°, C2–C5–C4 87°, C2–C5–C6 119°, C4–C5–C6 120°, C5–C6–C7 119°, C5–C6–C9 120°, C7–C6–C9 88°, C6–C7–C8 88°, C7–C8–C9 88°, C6–C9–C8 88°